Enthalpies of isomers, computed (isolated molecules, 298.15 K):

C13H14F6N2O3 (±1.4 kJ/mol)

| isomer | ΔH relative to the lowest isomer listed (kJ/mol) |
| --- | --- |
| O=C(OC[C@@H](O)c1ncc[nH]1)[C@H]1CC[C@@H](C(F)(F)F)[C@@H]1C(F)(F)F | 0 |
| O=C(OC[C@@H](O)c1ncc[nH]1)[C@@H]1CC[C@@H](C(F)(F)F)[C@@H]1C(F)(F)F | 16 |
| O=C(OC[C@@H](O)c1ncc[nH]1)[C@@H]1CC[C@H](C(F)(F)F)[C@@H]1C(F)(F)F | 34 |
| O=C(OC[C@@H](O)c1ncc[nH]1)[C@H]1CC[C@@H](C(F)(F)F)[C@H]1C(F)(F)F | 42 |

C10H12N2O2 (±1 kJ/mol)

| isomer | ΔH relative to the lowest isomer listed (kJ/mol) |
| --- | --- |
| CC(=O)CC/C(=N\O)c1ccncc1 | 0 |
| CC(=O)CC/C(=N/O)c1ccncc1 | 6 |

C10H11FSi (±0.9 kJ/mol)

| isomer | ΔH relative to the lowest isomer listed (kJ/mol) |
| --- | --- |
| Fc1ccc([C@@H]2[C@H]3[C@H]([SiH3])[C@@H]23)cc1 | 0 |
| Fc1ccc([C@@H]2[C@H]3[C@@H]([SiH3])[C@@H]23)cc1 | 1 |

C10H12Cl2F5N3O2S2 (±1.4 kJ/mol)

| isomer | ΔH relative to the lowest isomer listed (kJ/mol) |
| --- | --- |
| C=C(NO)N[C@@H]1NC(Cl)(Cl)[C@@](C(=O)SC)(C(F)(F)F)C(F)(F)[C@H]1S | 0 |
| C=C(NO)N[C@@H]1NC(Cl)(Cl)[C@](C(=O)SC)(C(F)(F)F)C(F)(F)[C@@H]1S | 7 |
| C=C(NO)N[C@@H]1NC(Cl)(Cl)[C@](C(=O)SC)(C(F)(F)F)C(F)(F)[C@H]1S | 13 |
| C=C(NO)N[C@@H]1NC(Cl)(Cl)[C@@](C(=O)SC)(C(F)(F)F)C(F)(F)[C@@H]1S | 22 |

C6H11NO (±0.8 kJ/mol)

| isomer | ΔH relative to the lowest isomer listed (kJ/mol) |
| --- | --- |
| C/C=C/C(=O)CCN | 0 |
| C/C=C\C(=O)CCN | 9 |

C10H16S (±0.9 kJ/mol)

| isomer | ΔH relative to the lowest isomer listed (kJ/mol) |
| --- | --- |
| C1CC[C@@]23CC[C@@H]2SC[C@H]3C1 | 0 |
| C1CC[C@@]23CC[C@@H]2SC[C@@H]3C1 | 2 |
| C1CC[C@@]23CC[C@H]2SC[C@H]3C1 | 95 |
| C1CC[C@@]23CC[C@H]2SC[C@@H]3C1 | 196 |

C11H12N4O4 (±3 kJ/mol)

| isomer | ΔH relative to the lowest isomer listed (kJ/mol) |
| --- | --- |
| CC(=O)c1cc(OCCOc2cnno2)nc(C)n1 | 0 |
| COC(=O)c1c(N(C)C[N+](=O)[O-])[nH]c2ncccc12 | 8 |
| O=C[C@@H]1C[C@@]2(C(=O)O)C[C@@H](/N=N/c3cc[nH]n3)O[C@@H]12 | 23 |
| COc1cccc(NCCOC(=O)c2nnon2)c1 | 97 |
| COc1[nH]cnc1COc1ccc([N+](=O)[O-])c(C)n1 | 114 |
| C#Cc1cnnc(NC(=O)[C@@H]2C[C@@](CO)(OC)O2)n1 | 148 |

C12H22BBrO4 (±1.2 kJ/mol)

| isomer | ΔH relative to the lowest isomer listed (kJ/mol) |
| --- | --- |
| CC(=O)OB(O)[C@@H]1CC[C@@]1(Br)CC(C)(C)CCO | 0 |
| CC(=O)OB(O)[C@@H]1CC[C@]1(Br)CC(C)(C)CCO | 4 |